Reaction enthalpies from bond strengths (computed, isolated molecules, 298.15 K, bond dissociation enthalpies in kcal/mol, ±0.5 kcal/mol):

CCc1cc(OC)no1 + water, O → methanol, CO + COc1cc(C)on1
Broken: C-C in CCc1cc(OC)no1 78.1, O-H in water, O 118.6
Formed: C-O in methanol, CO 91.8, C-H in COc1cc(C)on1 90.5
ΔH = 196.7 - 182.3 = 14.4 kcal/mol

CCc1cc(OC)on1 + ammonia, N → methylamine, CN + COc1cc(C)no1
Broken: C-C in CCc1cc(OC)on1 81.1, N-H in ammonia, N 107.2
Formed: C-N in methylamine, CN 84.2, C-H in COc1cc(C)no1 93.4
ΔH = 188.3 - 177.6 = 10.7 kcal/mol

CCc1cc(S(C)(=O)=O)no1 + chloromethane, CCl → methane, C + CCc1onc(S(C)(=O)=O)c1Cl
Broken: H-C in CCc1cc(S(C)(=O)=O)no1 123.2, C-Cl in chloromethane, CCl 83.6
Formed: H-C in methane, C 104.7, C-Cl in CCc1onc(S(C)(=O)=O)c1Cl 101.0
ΔH = 206.8 - 205.7 = 1.1 kcal/mol

CCc1cc([N+](=O)[O-])no1 + hydrogen chloride, Cl → O=[N+]([O-])c1cc(CCCl)on1 + hydrogen, [H][H]
Broken: C-H in CCc1cc([N+](=O)[O-])no1 102.6, Cl-H in hydrogen chloride, Cl 103.0
Formed: C-Cl in O=[N+]([O-])c1cc(CCCl)on1 84.5, H-H in hydrogen, [H][H] 104.1
ΔH = 205.6 - 188.6 = 17.0 kcal/mol